# Heats of reaction (calculated, gas phase, 298.15 K, machine-learned potential, ±0.5 kcal/mol)

| reaction | type | heat of reaction (kcal/mol) | ΔG (kcal/mol) |
| --- | --- | --- | --- |
| C[Si](C)(C)CC(=O)O + CN ⇌ CNC(=O)C[Si](C)(C)C + O | condensation of the acid with methylamine | -5.9 | -5.5 |
| C[Si](C)(C)CC(=O)O + ClCl ⇌ C[Si](C)(CCl)CC(=O)O + Cl | chlorination of a saturated carbon | -25.4 | -25.0 |
| N#CCC(=O)O + C ⇌ CCC#N + O=CO | exchange of groups with methane | 4.0 | 2.4 |
| N#CCC(=O)O + ClCl ⇌ N#CC(Cl)C(=O)O + Cl | chlorination of a saturated carbon | -18.8 | -18.2 |
| NCC(=O)O + C ⇌ CC(=O)O + CN | exchange of groups with methane | 4.3 | 2.3 |
| NCC(=O)O + C ⇌ CCN + O=CO | exchange of groups with methane | 9.8 | 8.4 |